## Heats of reaction (computed, gas phase, 298.15 K, ±0.7 kcal/mol)

| reaction | type | reaction enthalpy (kcal/mol) | Gibbs energy of reaction (kcal/mol) |
| --- | --- | --- | --- |
| Cc1cccc(C=[N+]=[N-])c1 + ClCl = Cc1ccc(Cl)c(C=[N+]=[N-])c1 + Cl | chlorination of the aromatic ring | -29.6 | -29.0 |
| Cc1cccc(C=[N+]=[N-])c1 + O[N+](=O)[O-] = Cc1ccc([N+](=O)[O-])c(C=[N+]=[N-])c1 + O | nitration of the aromatic ring with nitric acid | -29.0 | -27.3 |
| CC(=O)Oc1cccc(OCC#N)c1 + ClCl = CC(=O)Oc1ccc(Cl)c(OCC#N)c1 + Cl | chlorination of the aromatic ring | -26.7 | -26.2 |
| CC(=O)Oc1cccc(OCC#N)c1 + ClCl = N#CCOc1cccc(OC(=O)CCl)c1 + Cl | chlorination of a saturated carbon | -22.6 | -21.6 |
| CNc1nccc(C(=O)OC)n1 + ClCl = CNc1ncc(Cl)c(C(=O)OC)n1 + Cl | chlorination of the aromatic ring | -23.3 | -23.2 |
| CNc1nccc(C(=O)OC)n1 + ClCl = CNc1nccc(C(=O)OCCl)n1 + Cl | chlorination of a saturated carbon | -27.9 | -26.9 |
| C#Cc1nc(C(C)=O)co1 + C = C#C + CC(=O)c1coc(C)n1 | exchange of groups with methane | 0.8 | 0.4 |
| C#Cc1nc(C(C)=O)co1 + C = C#Cc1nc(C)co1 + CC=O | exchange of groups with methane | 8.7 | 6.6 |
| COOC(=O)CN(C)C + C = CN(C)C + COOC(C)=O | exchange of groups with methane | 1.4 | -0.5 |
| COOC(=O)CN(C)C + C = CCN(C)C + COOC=O | exchange of groups with methane | 8.0 | 6.0 |
| CC(C)C=NN + [H][H] = CC(C)CNN | hydrogenation of the C=N bond | -15.2 | -6.3 |
| CC(C)C=NN + ClCl = CC(C=NN)CCl + Cl | chlorination of a saturated carbon | -28.7 | -28.1 |